Tautomeric equilibria (calculated, isolated molecules, 298.15 K, ±0.4 kcal/mol):

{"tautomer_a": "C=C(O)c1cnc(N)[nH]1", "tautomer_b": "CC(=O)c1c[nH]c(N)n1", "delta_h_a_to_b_kcal_per_mol": -13.4, "delta_g_a_to_b_kcal_per_mol": -13.9}
{"tautomer_a": "C=C(O)c1c[nH]c(N)n1", "tautomer_b": "CC(=O)c1c[nH]c(N)n1", "delta_h_a_to_b_kcal_per_mol": -11.3, "delta_g_a_to_b_kcal_per_mol": -12.0}
{"tautomer_a": "CC(O)=C1C=NC(N)=N1", "tautomer_b": "CC(=O)c1c[nH]c(N)n1", "delta_h_a_to_b_kcal_per_mol": -6.8, "delta_g_a_to_b_kcal_per_mol": -7.7}
{"tautomer_a": "CC(=O)C1C=NC(N)=N1", "tautomer_b": "CC(=O)c1c[nH]c(N)n1", "delta_h_a_to_b_kcal_per_mol": -12.7, "delta_g_a_to_b_kcal_per_mol": -13.0}